## Computed geometry (isolated molecules, Å, at the energy minimum)

37
C10H15BrN6O4S
H -3.757 -3.038 0.732
N 5.202 2.498 -0.550
O 0.909 -0.020 1.973
H -3.340 0.492 -0.407
H -3.218 -2.220 -0.745
O 1.034 1.428 -0.808
H 0.975 -1.695 -1.082
N -0.900 1.632 1.341
H -0.202 1.950 0.671
H 5.670 3.261 -0.089
H -1.156 2.298 2.054
H -2.939 -1.180 2.121
H -3.945 0.876 1.212
C -3.694 0.067 0.531
C -4.743 -1.038 0.277
O 4.177 -1.558 -2.403
C -1.241 -0.971 0.855
H -1.383 -1.354 -1.238
C -2.750 -1.038 1.058
S -0.506 0.191 2.007
H -0.795 -1.922 1.163
N 5.773 1.892 -1.593
N 0.568 -0.796 -0.880
C 3.836 0.957 -1.171
C 4.007 1.959 -0.234
C -3.591 -2.069 0.268
N 2.959 -1.205 -1.922
Br 3.088 2.536 1.256
C 2.796 -0.048 -1.374
O -1.206 0.118 3.252
H -5.356 -0.960 -0.617
N 4.951 0.958 -1.966
H -1.140 0.346 -0.856
H 4.758 -0.768 -2.409
H -5.387 -1.178 1.143
C -0.840 -0.666 -0.592
C 1.383 0.265 -0.981
SMILES: NS(=O)(=O)[C@H](CNC(=O)/C(=N/O)c1nn[nH]c1Br)C1CCC1